Electron affinities of radicals (computed, gas phase, 298.15 K, machine-learned potential, ±0.5 kcal/mol)

| radical | anion | electron affinity (kcal/mol) |
| --- | --- | --- |
| OC([S])Oc1nnns1 | OC([S-])Oc1nnns1 | 82.8 |
| [NH]C(=O)CC(O)CS | [NH-]C(=O)CC(O)CS | 82.8 |
| NC(=O)[CH]C(O)CS | NC(=O)[CH-]C(O)CS | 50.9 |
| NC(=O)CC([O])CS | NC(=O)CC([O-])CS | 71.3 |
| NC(=O)CC(O)C[S] | NC(=O)CC(O)C[S-] | 64.5 |
| [O]NC1CCC(F)CN1 | [O-]NC1CCC(F)CN1 | 20.4 |
| O[N]C1CCC(F)CN1 | O[N-]C1CCC(F)CN1 | 16.6 |
| ONC1CCC(F)C[N]1 | ONC1CCC(F)C[N-]1 | 43.2 |
| C1[N]CC2CCC2N1 | C1[N-]CC2CCC2N1 | 24.0 |
| C1[N]C2CCC2CN1 | C1[N-]C2CCC2CN1 | 24.4 |
| CC(C)(C)CN=CC[S] | CC(C)(C)CN=CC[S-] | 54.8 |